Proton affinities, calculated (isolated molecules, 298.15 K, from a machine-learned potential, ±2 kJ/mol)

**O=C(CCO)c1cccc(S)c1**

| ion formed | atom | proton affinity (kJ/mol) |
| --- | --- | --- |
| OCCC(=[OH+])c1cccc(S)c1 | O | 889 |
| O=C(CCO)c1cccc([SH2+])c1 | S | 783 |

**N#CCCCl**

| ion formed | atom | proton affinity (kJ/mol) |
| --- | --- | --- |
| [NH+]#CCCCl | N | 778 |

**CSc1cocc1C(N)=O**

| ion formed | atom | proton affinity (kJ/mol) |
| --- | --- | --- |
| CSc1cocc1C(N)=[OH+] | O | 914 |
| C[SH+]c1cocc1C(N)=O | S | 856 |

**N#CN1CCOC(F)C1**

| ion formed | atom | proton affinity (kJ/mol) |
| --- | --- | --- |
| [NH+]#CN1CCOC(F)C1 | N | 849 |
| N#C[NH+]1CCOC(F)C1 | N | 782 |
| N#CN1CC[OH+]C(F)C1 | O | 729 |